Reaction enthalpies from bond strengths (calculated, isolated molecules, 298.15 K, bond dissociation enthalpies in kcal/mol, ±0.5 kcal/mol)

N#CCCCCC(F)(F)F + [H][H] → CCCCC(F)(F)F + C#N
Broken: C-C in N#CCCCCC(F)(F)F 120.5, H-H in [H][H] 104.1
Formed: C-H in CCCCC(F)(F)F 101.5, C-H in C#N 126.3
ΔH = 224.6 - 227.8 = -3.2 kcal/mol

N#CCCCCCN + BrBr → N#CCCCBr + NCCBr
Broken: C-C in N#CCCCCCN 89.6, Br-Br in BrBr 46.0
Formed: C-Br in N#CCCCBr 71.4, C-Br in NCCBr 72.3
ΔH = 135.6 - 143.7 = -8.1 kcal/mol

N#CCCCC[N+](=O)[O-] + Cl → N#CCCCCl + C[N+](=O)[O-]
Broken: C-C in N#CCCCC[N+](=O)[O-] 91.1, Cl-H in Cl 103.0
Formed: C-Cl in N#CCCCCl 85.1, C-H in C[N+](=O)[O-] 101.0
ΔH = 194.1 - 186.1 = 8.0 kcal/mol

N#CCCCF + [H][H] → CCC#N + CF
Broken: C-C in N#CCCCF 93.3, H-H in [H][H] 104.1
Formed: C-H in CCC#N 102.9, C-H in CF 101.0
ΔH = 197.4 - 203.9 = -6.5 kcal/mol